## Calculated geometry (gas phase, Å, at the energy minimum)

### COC[C@H](CO)CCC#N, C7H13NO2

Rotational constants (GHz): 2.538, 0.684, 0.633

23
COC[C@H](CO)CCC#N C7H13NO2
C -0.6986 3.1226 -0.5533
O -0.3473 1.8578 -0.0348
C -0.6909 0.8102 -0.9280
C -0.3149 -0.5214 -0.3048
C -1.0182 -0.7179 1.0385
O -0.4294 0.0305 2.0862
C 1.2028 -0.6556 -0.1926
C 1.6533 -1.9428 0.5011
C 1.1053 -3.1329 -0.1513
N 0.6390 -4.0434 -0.6906
H -0.3989 3.8691 0.1758
H -1.7768 3.1909 -0.7210
H -0.1818 3.3114 -1.4979
H -0.1667 0.9548 -1.8805
H -1.7686 0.8417 -1.1272
H -0.6894 -1.2980 -0.9799
H -0.9653 -1.7626 1.3421
H -2.0788 -0.4688 0.9263
H -0.3851 0.9398 1.7722
H 1.6374 -0.6112 -1.1926
H 1.6008 0.1823 0.3767
H 2.7397 -2.0177 0.4937
H 1.3325 -1.9388 1.5421

### N[C@](O)(CBr)c1ccc(Cl)cc1, C8H9BrClNO

Rotational constants (GHz): 1.982, 0.208, 0.206

21
N[C@](O)(CBr)c1ccc(Cl)cc1 C8H9BrClNO
N -0.7865 2.0475 -0.7221
C -0.2676 0.7562 -1.0931
O 0.8242 0.8074 -1.9972
C -1.3965 -0.0855 -1.6855
Br -2.0621 0.6844 -3.3536
C 0.2181 0.0210 0.1446
C 1.3353 -0.8097 0.0904
C 1.7406 -1.5218 1.2132
C 1.0148 -1.4047 2.3900
Cl 1.5100 -2.2962 3.7890
C -0.1029 -0.5848 2.4640
C -0.4963 0.1264 1.3376
H -1.1906 2.5068 -1.5290
H -0.0320 2.6251 -0.3748
H 0.4790 1.1124 -2.8434
H -2.2458 -0.1322 -1.0136
H -1.0380 -1.0766 -1.9395
H 1.8941 -0.8883 -0.8293
H 2.6099 -2.1615 1.1781
H -0.6516 -0.5049 3.3905
H -1.3560 0.7789 1.3837